## Reaction enthalpies from bond strengths (calculated, isolated molecules, 298.15 K, bond dissociation enthalpies in kJ/mol, ±2 kJ/mol)

CCCCCC(F)(F)F + chlorine (ClCl) → hydrogen chloride (Cl) + CCCC(Cl)CC(F)(F)F: ΔH -119.6 kJ/mol
  broken: H-C in CCCCCC(F)(F)F 417.3, Cl-Cl in chlorine (ClCl) 242.0
  formed: H-Cl in hydrogen chloride (Cl) 431.1, C-Cl in CCCC(Cl)CC(F)(F)F 347.8

CCCCCC1CC1 + bromine (BrBr) → bromoethane (CCBr) + BrCCCC1CC1: ΔH -34.7 kJ/mol
  broken: C-C in CCCCCC1CC1 369.9, Br-Br in bromine (BrBr) 192.5
  formed: C-Br in bromoethane (CCBr) 296.5, C-Br in BrCCCC1CC1 300.6

CCCCCCC + hydrogen peroxide (OO) → CCCCCC(C)O + water (O): ΔH -273.5 kJ/mol
  broken: C-H in CCCCCCC 412.9, O-O in hydrogen peroxide (OO) 209.5
  formed: C-O in CCCCCC(C)O 399.5, H-O in water (O) 496.4

CCCCCCCl + hydrogen chloride (Cl) → ClCCCCCCCl + hydrogen ([H][H]): ΔH 64.3 kJ/mol
  broken: C-H in CCCCCCCl 425.0, Cl-H in hydrogen chloride (Cl) 431.1
  formed: C-Cl in ClCCCCCCCl 356.4, H-H in hydrogen ([H][H]) 435.4

CCCCCCN + hydrogen chloride (Cl) → chloromethane (CCl) + CCCCCN: ΔH 30.3 kJ/mol
  broken: C-C in CCCCCCN 373.4, Cl-H in hydrogen chloride (Cl) 431.1
  formed: C-Cl in chloromethane (CCl) 349.7, C-H in CCCCCN 424.5

CCCCCNC(C)=O + methane (C) → butane (CCCC) + CCNC(C)=O: ΔH 11.6 kJ/mol
  broken: C-C in CCCCCNC(C)=O 374.9, C-H in methane (C) 438.0
  formed: C-C in butane (CCCC) 373.9, C-H in CCNC(C)=O 427.4

CCCCCOC + hydrogen peroxide (OO) → COCO + 1-butanol (CCCCO): ΔH -230.6 kJ/mol
  broken: C-C in CCCCCOC 361.5, O-O in hydrogen peroxide (OO) 209.5
  formed: C-O in COCO 408.7, C-O in 1-butanol (CCCCO) 392.9

CCCCCS + bromine (BrBr) → hydrogen bromide (Br) + CCCC(Br)CS: ΔH -57.5 kJ/mol
  broken: H-C in CCCCCS 409.5, Br-Br in bromine (BrBr) 192.5
  formed: H-Br in hydrogen bromide (Br) 364.7, C-Br in CCCC(Br)CS 294.8

CCCCC[N+](=O)[O-] + chlorine (ClCl) → chloroethane (CCCl) + O=[N+]([O-])CCCCl: ΔH -94.1 kJ/mol
  broken: C-C in CCCCC[N+](=O)[O-] 373.4, Cl-Cl in chlorine (ClCl) 242.0
  formed: C-Cl in chloroethane (CCCl) 354.2, C-Cl in O=[N+]([O-])CCCCl 355.3

CCCCc1ccc(Cl)cc1 + hydrogen ([H][H]) → Cc1ccc(Cl)cc1 + propane (CCC): ΔH -40.3 kJ/mol
  broken: C-C in CCCCc1ccc(Cl)cc1 322.3, H-H in hydrogen ([H][H]) 435.4
  formed: C-H in Cc1ccc(Cl)cc1 373.9, C-H in propane (CCC) 424.1